Conformers, calculated (gas phase, atoms numbered as in the SMILES, hydrogens last, ±0.4 kJ/mol)

CC[P@@](C)[C@@H]1C[C@@H]2CCCCC[C@]2(C)[C@](C)(Br)C1:

{"conformer": "1", "shape": "C1-C2-P3-C4 69°; C2-P3-C5-C6 -171°; P3 on C5 equatorial; C8 on C7 equatorial; C12 on C13 axial; C14 on C13 equatorial; C16 on C15 axial; Br17 on C15 equatorial", "relative_energy_kj_per_mol": 0.00}
{"conformer": "2", "shape": "C1-C2-P3-C4 -55°; C2-P3-C5-C6 -176°; P3 on C5 equatorial; C8 on C7 equatorial; C12 on C13 axial; C14 on C13 equatorial; C16 on C15 axial; Br17 on C15 equatorial", "relative_energy_kj_per_mol": 0.42}
{"conformer": "3", "shape": "C1-C2-P3-C4 -169°; C2-P3-C5-C6 -49°; P3 on C5 equatorial; C8 on C7 equatorial; C12 on C13 axial; C14 on C13 equatorial; C16 on C15 axial; Br17 on C15 equatorial", "relative_energy_kj_per_mol": 1.72}
{"conformer": "4", "shape": "C1-C2-P3-C4 78°; C2-P3-C5-C6 77°; P3 on C5 equatorial; C8 on C7 equatorial; C12 on C13 axial; C14 on C13 equatorial; C16 on C15 axial; Br17 on C15 equatorial", "relative_energy_kj_per_mol": 2.44}
{"conformer": "5", "shape": "C1-C2-P3-C4 159°; C2-P3-C5-C6 -174°; P3 on C5 equatorial; C8 on C7 equatorial; C12 on C13 axial; C14 on C13 equatorial; C16 on C15 axial; Br17 on C15 equatorial", "relative_energy_kj_per_mol": 3.05}

CC[P@@](C)[C@H]1C[C@@H]2CCCCC[C@@]2(C)[C@](C)(Br)C1:

{"conformer": "1", "shape": "C1-C2-P3-C4 74°; C2-P3-C5-C6 67°", "relative_energy_kj_per_mol": 0.00}
{"conformer": "2", "shape": "C1-C2-P3-C4 174°; C2-P3-C5-C6 72°", "relative_energy_kj_per_mol": 4.08}
{"conformer": "3", "shape": "C1-C2-P3-C4 77°; C2-P3-C5-C6 176°", "relative_energy_kj_per_mol": 5.09}
{"conformer": "4", "shape": "C1-C2-P3-C4 74°; C2-P3-C5-C6 76°", "relative_energy_kj_per_mol": 5.42}
{"conformer": "5", "shape": "C1-C2-P3-C4 -59°; C2-P3-C5-C6 69°", "relative_energy_kj_per_mol": 7.57}

CC[P@@](C)[C@H]1C[C@@H]2N[C@@]21C(C)=O:

{"conformer": "1", "shape": "C1-C2-P3-C4 72°; C2-P3-C5-C6 68°; N8-C9-C10-C11 24°", "relative_energy_kj_per_mol": 0.00}
{"conformer": "2", "shape": "C1-C2-P3-C4 -56°; C2-P3-C5-C6 65°; N8-C9-C10-C11 26°", "relative_energy_kj_per_mol": 2.49}
{"conformer": "3", "shape": "C1-C2-P3-C4 176°; C2-P3-C5-C6 74°; N8-C9-C10-C11 21°", "relative_energy_kj_per_mol": 4.61}
{"conformer": "4", "shape": "C1-C2-P3-C4 -177°; C2-P3-C5-C6 -179°; N8-C9-C10-C11 46°", "relative_energy_kj_per_mol": 8.65}
{"conformer": "5", "shape": "C1-C2-P3-C4 70°; C2-P3-C5-C6 179°; N8-C9-C10-C11 45°", "relative_energy_kj_per_mol": 8.87}

CC[P@@](C)[C@@H]1CC[C@@]2(C(F)(F)F)[C@@H]1CCC[C@@H]2O:

{"conformer": "1", "shape": "C1-C2-P3-C4 74°; C2-P3-C5-C6 -170°; C7-C8-C9-F10 34°; C16-C17-O18-H40 165°; C7 on C8 axial; C9 on C8 equatorial; C5 on C13 equatorial; O18 on C17 axial", "relative_energy_kj_per_mol": 0.00}
{"conformer": "2", "shape": "C1-C2-P3-C4 73°; C2-P3-C5-C6 -172°; C7-C8-C9-F10 155°; C16-C17-O18-H40 66°; C7 on C8 axial; C9 on C8 equatorial; C5 on C13 equatorial; O18 on C17 axial", "relative_energy_kj_per_mol": 5.32}
{"conformer": "3", "shape": "C1-C2-P3-C4 77°; C2-P3-C5-C6 -168°; C7-C8-C9-F10 60°; C16-C17-O18-H40 -64°", "relative_energy_kj_per_mol": 6.13}
{"conformer": "4", "shape": "C1-C2-P3-C4 176°; C2-P3-C5-C6 -164°; C7-C8-C9-F10 157°; C16-C17-O18-H40 -65°; C7 on C8 axial; C9 on C8 equatorial; C5 on C13 equatorial; O18 on C17 axial", "relative_energy_kj_per_mol": 8.15}
{"conformer": "5", "shape": "C1-C2-P3-C4 180°; C2-P3-C5-C6 -159°; C7-C8-C9-F10 60°; C16-C17-O18-H40 -64°", "relative_energy_kj_per_mol": 8.45}

CC[P@@](C)[C@H]1CC[C@@]2(C(F)(F)F)[C@@H]1CCC[C@@H]2O:

{"conformer": "1", "shape": "C1-C2-P3-C4 75°; C2-P3-C5-C6 -45°; C7-C8-C9-F10 179°; C16-C17-O18-H40 -67°; C7 on C8 equatorial; C9 on C8 axial; C5 on C13 axial; O18 on C17 equatorial", "relative_energy_kj_per_mol": 0.00}
{"conformer": "2", "shape": "C1-C2-P3-C4 75°; C2-P3-C5-C6 -46°; C7-C8-C9-F10 -174°; C16-C17-O18-H40 49°; C7 on C8 equatorial; C9 on C8 axial; C5 on C13 axial; O18 on C17 equatorial", "relative_energy_kj_per_mol": 5.40}
{"conformer": "3", "shape": "C1-C2-P3-C4 -175°; C2-P3-C5-C6 -32°; C7-C8-C9-F10 -70°; C16-C17-O18-H40 -66°", "relative_energy_kj_per_mol": 7.29}
{"conformer": "4", "shape": "C1-C2-P3-C4 74°; C2-P3-C5-C6 -167°; C7-C8-C9-F10 -174°; C16-C17-O18-H40 51°; C7 on C8 equatorial; C9 on C8 axial; C5 on C13 axial; O18 on C17 equatorial", "relative_energy_kj_per_mol": 8.65}
{"conformer": "5", "shape": "C1-C2-P3-C4 -27°; C2-P3-C5-C6 -173°; C7-C8-C9-F10 58°; C16-C17-O18-H40 -68°; C7 on C8 equatorial; C9 on C8 axial; C5 on C13 axial; O18 on C17 equatorial", "relative_energy_kj_per_mol": 12.60}

CC[P@@](C)[C@@H]1CC[C@@H]2CCC[C@@H]21:

{"conformer": "1", "shape": "C1-C2-P3-C4 74°; C2-P3-C5-C6 -173°", "relative_energy_kj_per_mol": 0.00}
{"conformer": "2", "shape": "C1-C2-P3-C4 176°; C2-P3-C5-C6 -164°", "relative_energy_kj_per_mol": 2.13}
{"conformer": "3", "shape": "C1-C2-P3-C4 73°; C2-P3-C5-C6 -174°", "relative_energy_kj_per_mol": 5.22}
{"conformer": "4", "shape": "C1-C2-P3-C4 170°; C2-P3-C5-C6 -172°", "relative_energy_kj_per_mol": 6.67}
{"conformer": "5", "shape": "C1-C2-P3-C4 73°; C2-P3-C5-C6 -70°", "relative_energy_kj_per_mol": 8.45}